Computed bond dissociation enthalpy by substituent (isolated molecules, 298.15 K, ±3 kJ/mol):

substituent: molecule | product | bond dissociation enthalpy (kJ/mol)
aminomethyl: NCc1cccc(NC(=O)Cc2ccccc2)c1 | NCc1[c]ccc(NC(=O)Cc2ccccc2)c1 + [H] | 473.2
vinyl: C=Cc1cccc(NC(=O)Cc2ccccc2)c1 | C=Cc1[c]ccc(NC(=O)Cc2ccccc2)c1 + [H] | 473.3
ethyl: CCc1cccc(NC(=O)Cc2ccccc2)c1 | CCc1[c]ccc(NC(=O)Cc2ccccc2)c1 + [H] | 473.8
methyl: Cc1cccc(NC(=O)Cc2ccccc2)c1 | Cc1[c]ccc(NC(=O)Cc2ccccc2)c1 + [H] | 473.9
hydroxymethyl: O=C(Cc1ccccc1)Nc1cccc(CO)c1 | O=C(Cc1ccccc1)Nc1cc[c]c(CO)c1 + [H] | 474.2
formyl: O=Cc1cccc(NC(=O)Cc2ccccc2)c1 | O=Cc1[c]ccc(NC(=O)Cc2ccccc2)c1 + [H] | 477.4
methoxy: COc1cccc(NC(=O)Cc2ccccc2)c1 | COc1[c]ccc(NC(=O)Cc2ccccc2)c1 + [H] | 477.5
ethynyl: C#Cc1cccc(NC(=O)Cc2ccccc2)c1 | C#Cc1[c]ccc(NC(=O)Cc2ccccc2)c1 + [H] | 479.6
bromo: O=C(Cc1ccccc1)Nc1cccc(Br)c1 | O=C(Cc1ccccc1)Nc1cc[c]c(Br)c1 + [H] | 480.0
chloro: O=C(Cc1ccccc1)Nc1cccc(Cl)c1 | O=C(Cc1ccccc1)Nc1cc[c]c(Cl)c1 + [H] | 481.7
cyano: N#Cc1cccc(NC(=O)Cc2ccccc2)c1 | N#Cc1[c]ccc(NC(=O)Cc2ccccc2)c1 + [H] | 482.1
fluoro: O=C(Cc1ccccc1)Nc1cccc(F)c1 | O=C(Cc1ccccc1)Nc1cc[c]c(F)c1 + [H] | 484.8

4-cyanophenyl: COC(Cl)(Cc1ccc(C#N)cc1)OC | CO[C](Cl)OC + [CH2]c1ccc(C#N)cc1 | 314.1
4-chlorophenyl: COC(Cl)(Cc1ccc(Cl)cc1)OC | CO[C](Cl)OC + [CH2]c1ccc(Cl)cc1 | 316.4
4-methylphenyl: COC(Cl)(Cc1ccc(C)cc1)OC | CO[C](Cl)OC + [CH2]c1ccc(C)cc1 | 317.0
H: COC(C)(Cl)OC | CO[C](Cl)OC + [CH3] | 372.1
2-oxopropyl: COC(Cl)(CCC(C)=O)OC | CO[C](Cl)OC + [CH2]CC(C)=O | 373.3
cyanomethyl: COC(Cl)(CCC#N)OC | CO[C](Cl)OC + [CH2]CC#N | 373.8